# Calculated bond strengths of CC(=O)Oc1ccnc(F)n1 (isolated molecules, 298.15 K, ±2 kJ/mol)

bond: radicals formed, bond dissociation enthalpy (kJ/mol)
C-O: C[C]=O + [O]c1ccnc(F)n1, 359.4
C-C: [CH3] + O=[C]Oc1ccnc(F)n1, 390.4
C-H: [CH2]C(=O)Oc1ccnc(F)n1 + [H], 412.1
C-O: CC([O])=O + Fc1n[c]ccn1, 414.5
C-H: CC(=O)Oc1c[c]nc(F)n1 + [H], 456.8
C-H: CC(=O)Oc1[c]cnc(F)n1 + [H], 484.7
C-F: CC(=O)Oc1ccn[c]n1 + [F], 541.8